Bond dissociation enthalpy by substituent (calculated, isolated molecules, 298.15 K, from a machine-learned potential, ±0.5 kcal/mol)

| substituent | molecule | product | bond dissociation enthalpy (kcal/mol) |
| --- | --- | --- | --- |
| ethyl | CCc1ccc(SC)[nH]1 | CCc1c[c]c(SC)[nH]1 + [H] | 117.4 |
| methyl | CSc1ccc(C)[nH]1 | CSc1[c]cc(C)[nH]1 + [H] | 119.5 |
| hydroxy | CSc1ccc(O)[nH]1 | CSc1[c]cc(O)[nH]1 + [H] | 119.5 |
| methoxy | COc1ccc(SC)[nH]1 | COc1c[c]c(SC)[nH]1 + [H] | 119.5 |
| isopropyl | CSc1ccc(C(C)C)[nH]1 | CSc1[c]cc(C(C)C)[nH]1 + [H] | 119.5 |
| H | CSc1ccc[nH]1 | CSc1[c]cc[nH]1 + [H] | 119.5 |
| bromo | CSc1ccc(Br)[nH]1 | CSc1[c]cc(Br)[nH]1 + [H] | 119.6 |
| chloro | CSc1ccc(Cl)[nH]1 | CSc1[c]cc(Cl)[nH]1 + [H] | 119.7 |
| 2-thienyl | CSc1ccc(-c2cccs2)[nH]1 | CSc1[c]cc(-c2cccs2)[nH]1 + [H] | 119.8 |
| acetamido | CSc1ccc(NC(C)=O)[nH]1 | CSc1[c]cc(NC(C)=O)[nH]1 + [H] | 119.9 |
| acetoxy | CSc1ccc(OC(C)=O)[nH]1 | CSc1[c]cc(OC(C)=O)[nH]1 + [H] | 119.9 |
| trifluoromethyl | CSc1ccc(C(F)(F)F)[nH]1 | CSc1[c]cc(C(F)(F)F)[nH]1 + [H] | 120.1 |

| substituent | molecule | product | bond dissociation enthalpy (kcal/mol) |
| --- | --- | --- | --- |
| 4-aminophenyl | C#Cc1cccnc1-c1ccc(N)cc1 | C#Cc1cc[c]nc1-c1ccc(N)cc1 + [H] | 106.8 |
| isopropyl | C#Cc1cccnc1C(C)C | C#Cc1cc[c]nc1C(C)C + [H] | 107.1 |
| benzyl | C#Cc1cccnc1Cc1ccccc1 | C#Cc1cc[c]nc1Cc1ccccc1 + [H] | 107.5 |
| amino | C#Cc1cccnc1N | C#Cc1cc[c]nc1N + [H] | 107.6 |
| H | 3-ethynylpyridine, C#Cc1cccnc1 | C#Cc1cc[c]nc1 + [H] | 107.8 |
| dimethoxyphosphoryl | C#Cc1cccnc1P(=O)(OC)OC | C#Cc1cc[c]nc1P(=O)(OC)OC + [H] | 108.0 |
| mercapto | C#Cc1cccnc1S | C#Cc1cc[c]nc1S + [H] | 108.1 |
| 2-hydroxyethyl | C#Cc1cccnc1CCO | C#Cc1cc[c]nc1CCO + [H] | 108.1 |
| methylsulfinyl | C#Cc1cccnc1S(C)=O | C#Cc1cc[c]nc1S(C)=O + [H] | 108.4 |
| nitrosooxy | C#Cc1cccnc1ON=O | C#Cc1cc[c]nc1ON=O + [H] | 108.4 |
| cyano | C#Cc1cccnc1C#N | C#Cc1cc[c]nc1C#N + [H] | 108.6 |
| nitrooxy | C#Cc1cccnc1O[N+](=O)[O-] | C#Cc1cc[c]nc1O[N+](=O)[O-] + [H] | 109.1 |

| substituent | molecule | product | bond dissociation enthalpy (kcal/mol) |
| --- | --- | --- | --- |
| isopropyl | CC(C)CC(=N)OCc1ccc([N+](=O)[O-])cc1 | CC(C)CC(=[N])OCc1ccc([N+](=O)[O-])cc1 + [H] | 97.2 |
| cyclobutyl | N=C(CC1CCC1)OCc1ccc([N+](=O)[O-])cc1 | [N]=C(CC1CCC1)OCc1ccc([N+](=O)[O-])cc1 + [H] | 98.3 |
| acetyl | CC(=O)CC(=N)OCc1ccc([N+](=O)[O-])cc1 | CC(=O)CC(=[N])OCc1ccc([N+](=O)[O-])cc1 + [H] | 98.4 |
| H | CC(=N)OCc1ccc([N+](=O)[O-])cc1 | CC(=[N])OCc1ccc([N+](=O)[O-])cc1 + [H] | 98.7 |
| dihydroxyboryl | N=C(CB(O)O)OCc1ccc([N+](=O)[O-])cc1 | [N]=C(CB(O)O)OCc1ccc([N+](=O)[O-])cc1 + [H] | 98.9 |
| methoxy | COCC(=N)OCc1ccc([N+](=O)[O-])cc1 | COCC(=[N])OCc1ccc([N+](=O)[O-])cc1 + [H] | 100.7 |
| acetoxy | CC(=O)OCC(=N)OCc1ccc([N+](=O)[O-])cc1 | CC(=O)OCC(=[N])OCc1ccc([N+](=O)[O-])cc1 + [H] | 101.2 |
| ethynyl | C#CCC(=N)OCc1ccc([N+](=O)[O-])cc1 | C#CCC(=[N])OCc1ccc([N+](=O)[O-])cc1 + [H] | 101.4 |